# Vibrations of CO/C=C\Cc1ccccc1, C10H12O (computed, isolated molecules, harmonic)

Harmonic vibrations (cm^-1): 22, 29, 51, 118, 165, 185, 258, 315, 401, 410, 444, 493, 608, 628, 653, 711, 750, 759, 838, 860, 923, 931, 940, 958, 988, 1004, 1018, 1050, 1074, 1105, 1158, 1171, 1184, 1196, 1199, 1227, 1248, 1295, 1321, 1340, 1366, 1423, 1483, 1488, 1493, 1505, 1515, 1532, 1633, 1653, 1721, 3020, 3047, 3087, 3098, 3152, 3156, 3169, 3172, 3184, 3193, 3195, 3205
Zero-point energy: 122.2 kcal/mol
Entropy at 298.15 K (vibrations below 60 cm^-1 counted as 60): 430.4 J/(mol K)
Rotational constants (GHz): 2.803, 0.537, 0.475